# Computed geometry and vibrations of COC(=O)n1nnnc1CC(=O)C1CCCC1, C10H14N4O3 (isolated molecules, Å, at the energy minimum)

31
C10H14N4O3
H -0.95 -3.64 3.53
C 0.64 2.95 -0.49
C -1.43 2.28 0.53
O 1.43 0.34 0.35
C -1.34 1.50 -0.78
H -0.16 -0.94 -1.99
C -0.04 -2.44 0.73
H -1.14 4.19 -0.39
H -2.04 -3.28 2.16
H 1.05 3.66 -1.21
N 1.10 -2.66 -0.06
H -1.21 -1.95 3.01
H 1.42 2.69 0.22
H 1.43 -0.46 -2.60
C -1.13 -2.99 2.69
H -2.45 2.51 0.82
H -1.97 1.98 -1.53
O -0.92 -1.70 0.39
H 0.24 1.72 -2.28
C -0.58 3.51 0.25
C 1.52 -1.96 -1.15
C 0.87 -0.74 -1.71
N 2.88 -3.56 -0.76
H -0.30 4.06 1.15
C 0.16 1.66 -1.19
N 2.62 -2.50 -1.59
H -1.64 0.46 -0.69
C 0.90 0.43 -0.73
N 1.99 -3.67 0.16
H -0.97 1.69 1.34
O 0.01 -3.15 1.83

Vibrational wavenumbers, cm⁻¹: 22, 31, 44, 65, 87, 106, 114, 151, 162, 182, 212, 241, 284, 299, 313, 336, 346, 440, 516, 535, 570, 621, 670, 695, 720, 754, 783, 835, 843, 854, 882, 916, 918, 929, 950, 967, 978, 1007, 1030, 1050, 1073, 1088, 1116, 1144, 1170, 1188, 1195, 1199, 1214, 1232, 1246, 1269, 1290, 1318, 1324, 1346, 1354, 1354, 1360, 1379, 1403, 1443, 1466, 1491, 1492, 1496, 1498, 1500, 1507, 1518, 1584, 1775, 1818, 3041, 3047, 3052, 3066, 3070, 3074, 3075, 3104, 3108, 3116, 3121, 3125, 3163, 3198
Zero-point energy: 156.8 kcal/mol
Entropy at 298.15 K (vibrations below 60 cm^-1 counted as 60): 535.6 J/(mol K)
Rotational constants (GHz): 0.782, 0.328, 0.256